# Computed effects of one substituent (gas phase, 298.15 K, ±0.5 kcal/mol)

## Bond dissociation enthalpy

substituent: molecule, product, bond dissociation enthalpy (kcal/mol)
- isopropyl: COc1cccc(C(C)C)c1, COc1c[c]cc(C(C)C)c1 + [H], 112.2
- H: COc1ccccc1, COc1c[c]ccc1 + [H], 112.4
- hydroxymethyl: COc1cccc(CO)c1, COc1c[c]cc(CO)c1 + [H], 112.6
- bromo: COc1cccc(Br)c1, COc1c[c]cc(Br)c1 + [H], 112.7
- cyano: COc1cccc(C#N)c1, COc1c[c]cc(C#N)c1 + [H], 113.3

substituent: molecule, product, bond dissociation enthalpy (kcal/mol)
- 4-aminophenyl: NCC(Cc1ccc(N)cc1)C1CC1, NCC([CH]c1ccc(N)cc1)C1CC1 + [H], 88.1
- methoxy: COCC(CN)C1CC1, CO[CH]C(CN)C1CC1 + [H], 95.2
- cyclopropyl: NCC(CC1CC1)C1CC1, NCC([CH]C1CC1)C1CC1 + [H], 96.9
- cyanomethyl: N#CCCC(CN)C1CC1, N#CC[CH]C(CN)C1CC1 + [H], 99.8
- H: CC(CN)C1CC1, [CH2]C(CN)C1CC1 + [H], 101.7

## Imine formation with methylamine with CN

substituent: molecule, product, reaction enthalpy (kcal/mol)
- H: CC(=O)C(O)CCl, CN=C(C)C(O)CCl + O, -2.3
- dimethylphosphino: CP(C)CC(=O)C(O)CCl, CN=C(CP(C)C)C(O)CCl + O, -1.9
- methylsulfonyl: CS(=O)(=O)CC(=O)C(O)CCl, CN=C(CS(C)(=O)=O)C(O)CCl + O, -1.5
- methylthio: CSCC(=O)C(O)CCl, CN=C(CSC)C(O)CCl + O, -0.7
- chloromethyl: O=C(CCCl)C(O)CCl, CN=C(CCCl)C(O)CCl + O, -0.5